Computed vibrations (isolated molecules, harmonic):

CC[C@@H]1CCN(CO)C(=O)C1, C8H15NO2

Harmonic vibrations (cm^-1): 56, 74, 98, 133, 159, 185, 215, 268, 324, 347, 400, 431, 471, 493, 528, 562, 661, 687, 754, 790, 839, 909, 934, 960, 978, 1018, 1041, 1075, 1078, 1093, 1141, 1149, 1178, 1192, 1211, 1260, 1277, 1306, 1308, 1324, 1330, 1377, 1385, 1393, 1410, 1412, 1421, 1441, 1468, 1487, 1490, 1497, 1509, 1509, 1517, 1536, 1708, 2997, 3012, 3019, 3026, 3032, 3039, 3061, 3074, 3078, 3087, 3112, 3120, 3129, 3139, 3781
Zero-point energy: 145.1 kcal/mol
Entropy at 298.15 K (vibrations below 60 cm^-1 counted as 60): 436.9 J/(mol K)
Rotational constants (GHz): 2.235, 0.644, 0.547

NCc1ncc(N(CCO)C(=O)c2cnnc(F)c2)o1, C11H12FN5O3

Harmonic vibrations (cm^-1): 26, 30, 42, 44, 47, 61, 106, 124, 138, 174, 178, 195, 228, 235, 255, 299, 325, 356, 384, 396, 434, 441, 489, 498, 536, 571, 575, 626, 672, 690, 706, 718, 747, 774, 809, 873, 885, 913, 918, 920, 936, 946, 951, 980, 1012, 1031, 1061, 1106, 1125, 1140, 1145, 1152, 1164, 1198, 1212, 1217, 1233, 1286, 1297, 1317, 1346, 1376, 1396, 1401, 1410, 1416, 1434, 1450, 1457, 1482, 1486, 1521, 1593, 1612, 1641, 1673, 1682, 1724, 3020, 3052, 3074, 3090, 3092, 3137, 3213, 3218, 3273, 3512, 3589, 3788
Zero-point energy: 151.7 kcal/mol
Entropy at 298.15 K (vibrations below 60 cm^-1 counted as 60): 585.8 J/(mol K)
Rotational constants (GHz): 0.345, 0.333, 0.191

CC(C)c1c[nH]c(C(F)(F)F)n1, C7H9F3N2

Harmonic vibrations (cm^-1): 20, 50, 92, 115, 166, 222, 229, 266, 317, 362, 378, 419, 440, 488, 544, 579, 586, 672, 702, 755, 761, 782, 900, 934, 977, 983, 998, 1080, 1107, 1142, 1160, 1195, 1202, 1214, 1262, 1324, 1344, 1368, 1401, 1412, 1422, 1493, 1499, 1507, 1509, 1516, 1576, 1613, 3036, 3037, 3039, 3114, 3117, 3121, 3125, 3281, 3674
Zero-point energy: 101.0 kcal/mol
Entropy at 298.15 K (vibrations below 60 cm^-1 counted as 60): 443.2 J/(mol K)
Rotational constants (GHz): 1.914, 0.512, 0.478

CN(C)c1ccc2cc(NS(=O)(=O)c3nc[nH]n3)cnc2c1, C13H14N6O2S

Harmonic vibrations (cm^-1): 19, 24, 45, 50, 57, 90, 118, 162, 165, 177, 181, 204, 244, 279, 283, 301, 347, 368, 371, 395, 419, 423, 448, 479, 497, 511, 533, 543, 569, 584, 593, 635, 667, 682, 688, 704, 749, 775, 788, 823, 840, 876, 884, 895, 922, 942, 960, 975, 984, 992, 996, 1009, 1080, 1107, 1123, 1150, 1170, 1170, 1176, 1183, 1206, 1219, 1255, 1265, 1286, 1298, 1328, 1335, 1358, 1385, 1396, 1424, 1428, 1449, 1454, 1475, 1479, 1480, 1495, 1497, 1505, 1512, 1528, 1534, 1550, 1611, 1654, 1670, 2973, 2980, 3092, 3098, 3138, 3161, 3174, 3175, 3191, 3210, 3229, 3274, 3559, 3666
Zero-point energy: 173.6 kcal/mol
Entropy at 298.15 K (vibrations below 60 cm^-1 counted as 60): 592.3 J/(mol K)
Rotational constants (GHz): 0.608, 0.129, 0.119